Distorted molecules, calculated positions (Å) and forces (kcal/mol/Å, ±0.2). Atoms in the order of the SMILES, hydrogens last

C=CC[C@H](Br)B(O)O:

Energy above the relaxed shape: 36.1 kcal/mol

atom x y z Fx Fy Fz
C1 -1.921 -0.384 -1.145 -0.7 0.2 0.1
C2 -1.140 -1.001 -0.259 -0.2 -0.5 0.7
C3 0.336 -1.178 -0.433 -0.2 -0.8 0.8
C4 1.158 -0.340 0.547 -1.5 -13.0 17.1
Br5 0.899 -0.996 2.384 -0.2 -3.2 3.2
B6 0.822 1.212 0.454 -5.8 -67.3 78.6
O7 1.095 1.497 -0.765 -24.4 192.8 -75.9
O8 0.371 1.972 1.479 0.3 12.7 -12.0
H9 -1.515 0.014 -2.066 0.0 0.0 -0.2
H10 -2.981 -0.265 -0.973 0.4 0.0 -0.1
H11 -1.572 -1.386 0.658 0.3 0.2 -0.5
H12 0.609 -2.229 -0.326 -0.1 -0.5 0.0
H13 0.623 -0.857 -1.437 0.0 -0.6 0.2
H14 2.219 -0.507 0.366 -0.8 0.2 0.5
H15 0.800 2.710 -0.770 32.2 -118.5 -11.3
H16 0.267 1.459 2.286 0.7 -1.5 -1.2

C=C[C@H](O/C=C\C(F)F)[S@](C)=O:

Energy above the relaxed shape: 228.3 kcal/mol

atom x y z Fx Fy Fz
C1 -2.211 -0.929 -1.423 77.7 11.0 81.6
C2 -0.796 -1.131 -1.601 -256.0 11.3 -214.0
C3 0.261 -0.911 -0.863 161.6 -64.5 89.2
O4 -0.026 -0.654 0.563 -9.4 1.5 -98.0
C5 0.983 -0.702 1.439 57.1 -215.4 -397.5
C6 0.783 -0.242 2.460 282.3 -48.3 368.8
C7 -0.205 0.417 2.644 -329.3 363.7 218.1
F8 -0.463 0.748 4.191 14.3 -52.5 -33.3
F9 0.087 1.965 2.540 4.7 -47.2 -41.1
S10 1.505 0.263 -1.625 -5.6 50.3 147.7
C11 0.519 1.746 -1.350 36.2 2.1 -45.5
O12 1.862 -0.043 -2.932 9.4 -34.2 -124.2
H13 -3.032 -0.912 -2.168 26.4 -5.8 11.6
H14 -2.430 -0.661 -0.282 -4.5 -16.7 -60.8
H15 -0.697 -1.138 -2.934 16.7 -8.3 95.5
H16 0.981 -1.961 -1.037 -35.0 56.5 24.6
H17 1.716 -1.428 1.227 28.6 -6.4 -16.5
H18 1.694 -0.545 3.177 -61.4 36.3 -15.9
H19 -1.300 0.534 2.537 23.3 -33.9 -35.7
H20 1.089 2.587 -1.842 -4.2 -14.4 38.9
H21 -0.428 1.834 -1.765 -43.8 -12.6 -29.9
H22 0.327 1.557 -0.328 10.8 27.4 36.2

CC(=O)C[C@H]1N[C@@H]1CF:

Energy above the relaxed shape: 195.3 kcal/mol

atom x y z Fx Fy Fz
C1 0.027 3.061 -0.173 69.4 114.2 44.5
C2 -0.338 1.683 0.106 32.2 -24.5 2.4
O3 -0.903 1.466 1.175 12.2 -25.0 -45.3
C4 0.519 0.681 -1.014 -25.2 -26.3 135.0
C5 -0.106 -0.727 -0.815 435.4 65.7 125.8
N6 0.941 -1.862 -0.812 -63.0 -23.3 -42.3
C7 0.484 -1.389 0.460 -305.4 -137.0 -225.1
C8 -0.507 -2.499 1.351 -181.3 253.7 -210.0
F9 -1.398 -3.183 0.033 44.9 28.2 73.6
H10 -0.475 3.733 0.707 28.7 -31.4 -54.2
H11 0.034 3.630 -1.163 -14.0 -32.5 24.8
H12 1.323 3.143 0.065 -84.5 -9.5 -10.4
H13 0.207 1.175 -1.874 15.4 15.7 -45.3
H14 1.624 0.733 -0.492 -61.2 0.1 -50.8
H15 -0.945 -0.822 -0.966 -346.4 -55.6 -69.4
H16 0.299 -2.681 -1.101 36.5 27.3 17.5
H17 1.057 -1.274 1.089 248.7 94.4 241.7
H18 -0.016 -3.183 1.685 117.3 -185.9 98.1
H19 -1.331 -1.829 1.844 40.2 -48.2 -10.8

O=C(/C=C\CO)CBr:

Energy above the relaxed shape: 79.9 kcal/mol

atom x y z Fx Fy Fz
O1 1.426 0.478 -0.317 -131.0 18.0 -46.5
C2 -0.057 0.672 -0.840 324.5 -25.2 99.0
C3 -0.881 -0.103 -0.190 -120.1 -34.2 3.5
C4 -0.874 -0.812 0.949 13.6 -8.9 17.0
C5 0.315 -1.029 1.852 -0.2 0.4 -0.6
O6 1.321 -1.822 1.259 -4.1 -1.5 2.2
C7 0.010 1.638 -1.810 -51.2 55.2 -55.8
Br8 -0.539 0.692 -3.415 -5.1 0.3 -18.6
H9 -1.797 -0.015 -0.759 -25.5 -15.0 9.8
H10 -1.809 -1.270 1.249 0.8 -0.3 -3.1
H11 0.715 -0.058 2.161 -0.1 2.0 -1.7
H12 -0.006 -1.558 2.745 -0.7 -0.8 0.1
H13 1.729 -1.256 0.594 -0.4 5.4 -4.1
H14 0.914 2.186 -2.048 3.5 -12.4 13.4
H15 -0.808 2.304 -1.553 -3.8 16.9 -14.7